Reaction enthalpies from bond strengths (computed, gas phase, 298.15 K, bond dissociation enthalpies in kJ/mol, from a machine-learned potential, ±3 kJ/mol)

NCOC(=O)c1cccc([N+](=O)[O-])c1 + water (O) → O=C(OCO)c1cccc([N+](=O)[O-])c1 + ammonia (N); broken C-N in NCOC(=O)c1cccc([N+](=O)[O-])c1 386, O-H in water (O) 496; formed C-O in O=C(OCO)c1cccc([N+](=O)[O-])c1 420, N-H in ammonia (N) 449; ΔH 882 - 869 = 13 kJ/mol